Conformers, computed (isolated molecules, atoms numbered as in the SMILES, hydrogens last, ±0.004 eV):

**CC(=O)C/C(O)=C\c1cccs1**

conformer: shape | energy above the lowest (eV)
1: C1-C2-C4-C5 134°; C2-C4-C5-O6 50°; C4-C5-O6-H18 -22°; C5-C7-C8-C9 -49°; hydrogen bond O6-H···O3 1.86 Å | 0.000
2: C1-C2-C4-C5 -141°; C2-C4-C5-O6 -47°; C4-C5-O6-H18 23°; C5-C7-C8-C9 -138°; hydrogen bond O6-H···O3 1.83 Å | 0.013
3: C1-C2-C4-C5 -135°; C2-C4-C5-O6 -57°; C4-C5-O6-H18 28°; C5-C7-C8-C9 -54°; hydrogen bond O6-H···O3 1.91 Å | 0.014
4: C1-C2-C4-C5 122°; C2-C4-C5-O6 57°; C4-C5-O6-H18 -21°; C5-C7-C8-C9 -84°; hydrogen bond O6-H···O3 1.94 Å | 0.015
5: C1-C2-C4-C5 -75°; C2-C4-C5-O6 81°; C4-C5-O6-H18 -179°; C5-C7-C8-C9 36° | 0.046

**C=CCC#Cc1ccc(C)cc1**

conformer: shape; energy above the lowest (eV)
1: C1-C2-C3-C4 0°; 0.000
2: C1-C2-C3-C4 122°; 0.030

**O/N=C/[C@H]1SCCCC[C@H]1C[C@@H](O)C#Cc1ccnnn1**

conformer: shape | energy above the lowest (eV)
1: H22-O1-N2-C3 179°; N2-C3-C4-S5 114°; C9-C10-C11-C12 -71°; C10-C11-C12-O13 179°; C11-C12-O13-H37 180° | 0.000
2: H22-O1-N2-C3 177°; N2-C3-C4-S5 115°; C9-C10-C11-C12 -178°; C10-C11-C12-O13 52°; C11-C12-O13-H37 73° | 0.003
3: H22-O1-N2-C3 175°; N2-C3-C4-S5 112°; C9-C10-C11-C12 -86°; C10-C11-C12-O13 172°; C11-C12-O13-H37 172° | 0.020
4: H22-O1-N2-C3 178°; N2-C3-C4-S5 114°; C9-C10-C11-C12 -86°; C10-C11-C12-O13 59°; C11-C12-O13-H37 176° | 0.062
5: H22-O1-N2-C3 178°; N2-C3-C4-S5 116°; C9-C10-C11-C12 -84°; C10-C11-C12-O13 59°; C11-C12-O13-H37 74° | 0.107

**O/N=C/[C@H]1SCCCC[C@@H]1C[C@H](O)C#Cc1ccnnn1**

1: H22-O1-N2-C3 180°; N2-C3-C4-S5 -122°; C9-C10-C11-C12 142°; C10-C11-C12-O13 62°; C11-C12-O13-H37 -177° | 0.000
2: H22-O1-N2-C3 173°; N2-C3-C4-S5 -100°; C9-C10-C11-C12 80°; C10-C11-C12-O13 -175°; C11-C12-O13-H37 -170° | 0.021
3: H22-O1-N2-C3 179°; N2-C3-C4-S5 -127°; C9-C10-C11-C12 60°; C10-C11-C12-O13 51°; C11-C12-O13-H37 -65° | 0.040
4: H22-O1-N2-C3 179°; N2-C3-C4-S5 -126°; C9-C10-C11-C12 58°; C10-C11-C12-O13 -79°; C11-C12-O13-H37 -175° | 0.081
5: H22-O1-N2-C3 -180°; N2-C3-C4-S5 130°; C9-C10-C11-C12 -56°; C10-C11-C12-O13 -51°; C11-C12-O13-H37 -49°; hydrogen bond O13-H···N2 2.06 Å | 0.102